**Geometry and vibrations of NNc1ccc(CCO)c(Br)c1, C8H11BrN2O, computed (gas phase, Å, at the energy minimum)**

Frequencies (harmonic, cm-1): 57, 57, 100, 138, 150, 166, 183, 256, 307, 318, 346, 380, 394, 446, 451, 502, 538, 606, 637, 686, 731, 765, 828, 867, 879, 888, 950, 956, 971, 1044, 1059, 1088, 1154, 1176, 1197, 1228, 1232, 1292, 1302, 1324, 1348, 1367, 1389, 1421, 1421, 1483, 1508, 1517, 1537, 1614, 1658, 1693, 3028, 3054, 3105, 3110, 3173, 3189, 3216, 3452, 3566, 3599, 3819
Zero-point energy: 5.078 eV
Entropy at 298.15 K (vibrations below 60 cm^-1 counted as 60): 463.4 J/(mol K)
Rotational constants (GHz): 0.814, 0.496, 0.330

23
NNc1ccc(CCO)c(Br)c1 C8H11BrN2O
N -2.442 1.289 -3.099
N -2.351 0.182 -2.234
C -1.439 0.196 -1.179
C -1.646 -0.648 -0.082
C -0.729 -0.683 0.952
C 0.431 0.106 0.957
C 1.419 -0.007 2.082
C 2.536 -0.995 1.757
O 2.048 -2.311 1.562
C 0.608 0.930 -0.150
Br 2.131 2.055 -0.269
C -0.297 0.994 -1.205
H -2.277 2.152 -2.592
H -1.730 1.202 -3.810
H -3.271 -0.122 -1.962
H -2.529 -1.271 -0.045
H -0.909 -1.333 1.799
H 1.860 0.966 2.301
H 0.902 -0.353 2.977
H 3.092 -0.652 0.880
H 3.229 -1.056 2.594
H 1.463 -2.296 0.800
H -0.099 1.654 -2.034